Effects of one substituent, computed (gas phase, 298.15 K, machine-learned potential, ±2 kJ/mol)

Bond dissociation enthalpy:

substituent	molecule	product	bond dissociation enthalpy (kJ/mol)
vinyl	C=CCS(=O)(=O)NCC(C)C	C=CCS([NH])(=O)=O + [CH2]C(C)C	377
methoxy	COCS(=O)(=O)NCC(C)C	COCS([NH])(=O)=O + [CH2]C(C)C	382
acetamido	CC(=O)NCS(=O)(=O)NCC(C)C	CC(=O)NCS([NH])(=O)=O + [CH2]C(C)C	384
bromo	CC(C)CNS(=O)(=O)CBr	[CH2]C(C)C + [NH]S(=O)(=O)CBr	385
cyclopropyl	CC(C)CNS(=O)(=O)CC1CC1	[CH2]C(C)C + [NH]S(=O)(=O)CC1CC1	374

Hydrolysis of the C(=O)-O bond with O:

substituent	molecule	product	reaction enthalpy (kJ/mol)
aminomethyl	CC(=O)NCOC(=O)NCCN	CC(=O)NCO + NCCNC(=O)O	12
fluoro	CC(=O)NCOC(=O)NCF	CC(=O)NCO + O=C(O)NCF	12
acetamido	CC(=O)NCNC(=O)OCNC(C)=O	CC(=O)NCNC(=O)O + CC(=O)NCO	10
phenyl	CC(=O)NCOC(=O)NCc1ccccc1	CC(=O)NCO + O=C(O)NCc1ccccc1	15
benzyl	CC(=O)NCOC(=O)NCCc1ccccc1	CC(=O)NCO + O=C(O)NCCc1ccccc1	12

Oxime formation with NO:

substituent	molecule	product	reaction enthalpy (kJ/mol)
methylthio	CSC(=O)C=O	CSC(=O)C=NO + O	-69
mercapto	O=CC(=O)S	O=C(S)C=NO + O	-49
amino	NC(=O)C=O	NC(=O)C=NO + O	-64
methylsulfinyl	CS(=O)C(=O)C=O	CS(=O)C(=O)C=NO + O	-76
fluoro	O=CC(=O)F	O=C(F)C=NO + O	-78